Proton affinities, calculated (isolated molecules, 298.15 K, machine-learned potential, ±0.02 eV)

OCCC1CSC2NCCC12:

| ion formed | atom | proton affinity (eV) |
| --- | --- | --- |
| OCCC1CSC2[NH2+]CCC12 | N | 10.046 |

OCCC1Cc2cccnc2C1:

| ion formed | atom | proton affinity (eV) |
| --- | --- | --- |
| OCCC1Cc2ccc[nH+]c2C1 | N | 10.109 |